# Conformers of O=C(Cc1cnccn1)c1ccccc1, computed (isolated molecules, atoms numbered as in the SMILES, hydrogens last, machine-learned potential, ±0.004 eV)

| conformer | shape | energy above the lowest (eV) |
| --- | --- | --- |
| 1 | O1-C2-C3-C4 98°; C2-C3-C4-C5 -68°; O1-C2-C10-C11 -175° | 0.000 |
| 2 | O1-C2-C3-C4 -100°; C2-C3-C4-C5 67°; O1-C2-C10-C11 178° | 0.001 |
| 3 | O1-C2-C3-C4 -97°; C2-C3-C4-C5 69°; O1-C2-C10-C11 -7° | 0.001 |
| 4 | O1-C2-C3-C4 -9°; C2-C3-C4-C5 67°; O1-C2-C10-C11 0° | 0.039 |